Computed electron affinities of radicals (isolated molecules, 298.15 K, ±0.5 kcal/mol)

radical            anion               electron affinity (kcal/mol)
C=Cc1coc(C[NH])n1  C=Cc1coc(C[NH-])n1  26.9